Relaxed molecules: computed positions (Å); atoms in no particular order

14
C5H8O
H -1.020 1.425 -0.900
C -0.987 -0.647 -0.886
H 0.242 2.967 0.320
H -1.797 -0.618 -1.607
O 1.201 -0.164 1.002
C 0.804 2.165 0.770
H 1.862 0.186 1.603
H -1.387 -2.580 -0.095
H 0.257 -2.014 0.231
C -0.542 -2.021 -0.500
C -0.539 0.550 -0.482
C 0.522 0.892 0.461
H 1.589 2.420 1.467
H -0.205 -2.563 -1.385

Bonds of each atom but hydrogen, with their lengths:
C2: H4 1.085, C10 1.495, C11 1.340
O5: H7 0.959, C12 1.367
C6: H3 1.078, C12 1.340, H13 1.080
C10: C2 1.495, H8 1.091, H9 1.083, H14 1.091
C11: H1 1.082, C2 1.340, C12 1.460
C12: O5 1.367, C6 1.340, C11 1.460

Double bonds: C2=C11, C6=C12

SMILES: C=C(O)/C=C\C

Atoms in the order of the SMILES: C6, C12, O5, C11, C2, C10

---

24
C8H11NO3S
H 1.751 0.414 0.968
C -1.362 0.783 0.308
H -1.630 -1.693 2.539
C 1.813 -1.484 0.226
H 0.703 1.984 -2.257
H -2.014 -1.243 -0.026
C -1.457 -0.743 2.059
H 0.792 0.430 -3.157
H 0.311 -1.409 -1.253
O 1.979 -2.675 0.413
H -1.077 2.429 -1.028
H 1.967 -1.386 -1.890
N 2.059 -0.525 1.143
O -0.864 0.666 -2.083
C 1.308 -0.992 -1.113
C -1.015 0.366 2.724
S -0.833 1.697 1.662
O 1.272 0.424 -1.158
H 2.267 -0.818 2.080
C -1.663 -0.500 0.674
H -2.534 1.478 -1.331
C 0.505 0.911 -2.220
C -1.484 1.413 -1.048
H -0.793 0.473 3.772

Bonds of each atom but hydrogen, with their lengths:
C2: S17 1.717, C20 1.368, C23 1.500
C4: O10 1.217, N13 1.349, C15 1.513
C7: H3 1.078, C16 1.367, C20 1.421
O10: C4 1.217
N13: H1 1.004, C4 1.349, H19 1.004
O14: C22 1.397, C23 1.419
C15: C4 1.513, H9 1.090, H12 1.092, O18 1.417
C16: C7 1.367, S17 1.712, H24 1.077
S17: C2 1.717, C16 1.712
O18: C15 1.417, C22 1.398
C20: C2 1.368, H6 1.079, C7 1.421
C22: H5 1.092, H8 1.092, O14 1.397, O18 1.398
C23: C2 1.500, H11 1.095, O14 1.419, H21 1.089

Double bond: C4=O10
Aromatic bonds: C2:S17, C2:C20, C7:C16, C7:C20, C16:S17

SMILES: NC(=O)COCOCc1cccs1

Atoms in the order of the SMILES: N13, C4, O10, C15, O18, C22, O14, C23, C2, C20, C7, C16, S17

---

16
C6H8N2
C 2.365 0.021 0.146
H -0.986 -1.716 -0.201
C 1.146 -1.893 0.049
H -2.367 0.316 1.230
C 1.230 0.810 -0.002
N 2.343 -1.313 0.175
N -2.430 0.347 0.221
H 1.319 1.888 -0.008
H -1.083 2.019 0.065
H -1.428 1.132 -1.410
H -3.270 0.860 -0.009
C -1.260 1.016 -0.338
H 1.139 -2.974 0.076
C -0.011 0.197 -0.139
H 3.338 0.483 0.253
C -0.045 -1.193 -0.109

Bonds of each atom but hydrogen, with their lengths:
C1: C5 1.390, N6 1.334, H15 1.082
C3: N6 1.336, H13 1.081, C16 1.390
C5: C1 1.390, H8 1.082, C14 1.391
N6: C1 1.334, C3 1.336
N7: H4 1.011, H11 1.011, C12 1.459
C12: N7 1.459, H9 1.095, H10 1.091, C14 1.507
C14: C5 1.391, C12 1.507, C16 1.391
C16: H2 1.080, C3 1.390, C14 1.391

Aromatic bonds: C1:C5, C1:N6, C3:N6, C3:C16, C5:C14, C14:C16

SMILES: NCc1ccncc1

Atoms in the order of the SMILES: N7, C12, C14, C16, C3, N6, C1, C5

---

20
C4H10O4S2
H -2.600 -0.920 0.552
O 0.038 2.362 -1.246
H 2.691 -1.660 -0.172
S -1.579 -1.645 1.023
H -1.229 0.530 1.982
O 0.984 1.423 1.094
C 1.993 -1.215 0.529
O 1.073 -0.459 -0.255
H 1.233 2.062 0.409
H 0.079 -0.586 2.341
H 2.530 -0.569 1.222
C -0.587 -0.232 1.554
S -0.757 1.236 -0.827
H 1.478 -2.007 1.073
O -2.074 1.450 -0.297
H -1.284 -0.829 -1.811
H 0.127 -0.044 -2.587
C 0.271 0.411 0.475
H -1.527 0.587 -2.885
C -0.862 0.104 -2.172

Bonds of each atom but hydrogen, with their lengths:
O2: S13 1.441
S4: H1 1.338, C12 1.806
O6: H9 0.969, C18 1.384
C7: H3 1.085, O8 1.426, H11 1.089, H14 1.090
O8: C7 1.426, C18 1.390
C12: S4 1.806, H5 1.084, H10 1.090, C18 1.521
S13: O2 1.441, O15 1.436, C18 1.853, C20 1.761
O15: S13 1.436
C18: O6 1.384, O8 1.390, C12 1.521, S13 1.853
C20: S13 1.761, H16 1.086, H17 1.083, H19 1.088

Double bonds: O2=S13, S13=O15

SMILES: CO[C@](O)(CS)S(C)(=O)=O

Atoms in the order of the SMILES: C7, O8, C18, O6, C12, S4, S13, C20, O15, O2

---

22
C8H10ClNO2
H -0.318 -2.382 -0.308
C 0.506 -0.642 -0.234
H -0.317 1.122 -2.196
C -1.729 0.086 0.684
C -0.775 0.168 -0.326
O 1.011 -0.745 -1.535
H -2.424 2.439 -2.204
C -2.206 1.764 -1.386
C 1.477 0.037 0.735
H 1.918 -1.067 -1.478
H 2.378 -1.784 1.467
H 1.788 0.988 0.303
H -3.631 0.812 1.363
Cl 3.838 -1.044 -0.211
H 0.925 0.254 1.653
C 2.675 -0.795 1.138
H 3.240 -0.297 1.919
C -1.023 1.031 -1.385
C -2.876 0.863 0.589
N -3.128 1.695 -0.424
H -1.586 -0.579 1.524
O 0.256 -1.921 0.311

Bonds of each atom but hydrogen, with their lengths:
C2: C5 1.518, O6 1.399, C9 1.531, O22 1.413
C4: C5 1.392, C19 1.389, H21 1.081
C5: C2 1.518, C4 1.392, C18 1.388
O6: C2 1.399, H10 0.964
C8: H7 1.083, C18 1.392, N20 1.334
C9: C2 1.531, H12 1.090, H15 1.093, C16 1.513
Cl14: C16 1.798
C16: C9 1.513, H11 1.084, Cl14 1.798, H17 1.085
C18: H3 1.079, C5 1.388, C8 1.392
C19: C4 1.389, H13 1.082, N20 1.335
N20: C8 1.334, C19 1.335
O22: H1 0.962, C2 1.413

Aromatic bonds: C4:C5, C4:C19, C5:C18, C8:C18, C8:N20, C19:N20

SMILES: OC(O)(CCCl)c1ccncc1

Atoms in the order of the SMILES: O6, C2, O22, C9, C16, Cl14, C5, C18, C8, N20, C19, C4

---

27
C11H13NO2
O -0.247 1.349 -0.536
C -2.822 0.434 0.947
H 2.987 -1.760 -3.224
C -0.357 0.532 1.770
H -3.800 0.391 1.401
C -1.677 -0.124 1.756
C 2.605 -0.852 -1.317
H 3.476 -1.286 -0.846
H -1.554 -0.813 -0.363
C 1.202 -0.558 -3.240
C 0.645 0.527 -1.164
H 1.008 1.974 1.003
C 1.768 -0.031 -0.561
C -0.021 1.660 0.831
H 0.990 -0.805 4.064
H -0.518 0.708 -2.947
H -2.701 -1.769 0.685
C 0.360 0.260 -2.505
C 2.332 -1.121 -2.651
H 1.990 0.144 0.480
H -0.683 2.501 1.031
O 0.208 -0.737 3.513
C -2.177 -0.842 0.517
H -2.635 1.305 0.339
H 0.975 -0.758 -4.278
N 0.578 0.267 2.606
H -1.934 -0.597 2.690

Bonds of each atom but hydrogen, with their lengths:
O1: C11 1.366, C14 1.420
C2: H5 1.079, C6 1.509, C23 1.493, H24 1.079
C4: C6 1.474, C14 1.506, N26 1.282
C6: C2 1.509, C4 1.474, C23 1.517, H27 1.078
C7: H8 1.081, C13 1.395, C19 1.388
C10: C18 1.385, C19 1.393, H25 1.081
C11: O1 1.366, C13 1.391, C18 1.397
C13: C7 1.395, C11 1.391, H20 1.079
C14: O1 1.420, C4 1.506, H12 1.090, H21 1.089
C18: C10 1.385, C11 1.397, H16 1.080
C19: H3 1.080, C7 1.388, C10 1.393
O22: H15 0.959, N26 1.403
C23: C2 1.493, C6 1.517, H9 1.079, H17 1.078
N26: C4 1.282, O22 1.403

Double bond: C4=N26
Aromatic bonds: C7:C13, C7:C19, C10:C18, C10:C19, C11:C13, C11:C18

SMILES: O/N=C(/COc1ccccc1)C1CC1

Atoms in the order of the SMILES: O22, N26, C4, C14, O1, C11, C13, C7, C19, C10, C18, C6, C23, C2